**Calculated bond dissociation enthalpies (gas phase, 298.15 K, some bonds left out, machine-learned potential, ±0.5 kcal/mol)**

NC=CC=CC1CC1:

bond: radicals formed | bond dissociation enthalpy (kcal/mol)
N-H: [NH]C=CC=CC1CC1 + [H] | 80.0
C-H: NC=CC=C[C]1CC1 + [H] | 87.9
C-H: NC=C[C]=CC1CC1 + [H] | 98.3
C-H: NC=[C]C=CC1CC1 + [H] | 102.5
C-N: [NH2] + [CH]=CC=CC1CC1 | 103.5
C-H: N[C]=CC=CC1CC1 + [H] | 107.2
C-H: NC=CC=[C]C1CC1 + [H] | 107.4
C-H: NC=CC=CC1[CH]C1 + [H] | 107.8
C-C: [CH]=CC=CN + [CH]1CC1 | 110.4
C-C: [CH]=CN + [CH]=CC1CC1 | 117.2

NNC(S)C(=O)O:

C-N: [NH]N + O=C(O)[CH]S | 52.6
C-S: NN[CH]C(=O)O + [SH] | 55.9
N-N: [NH2] + [NH]C(S)C(=O)O | 65.5
C-H: NN[C](S)C(=O)O + [H] | 79.4
N-H: N[N]C(S)C(=O)O + [H] | 80.4
C-C: NN[CH]S + O=[C]O | 83.2
N-H: [NH]NC(S)C(=O)O + [H] | 83.5
S-H: NNC([S])C(=O)O + [H] | 87.8
C-O: NNC(S)[C]=O + [OH] | 109.2

COOC=CCC(=O)O:

O-O: C[O] + [O]C=CCC(=O)O | 13.3
C-O: [CH3] + [O]OC=CCC(=O)O | 68.5
C-C: [CH2]C=COOC + O=[C]O | 77.1
C-H: COOC=C[CH]C(=O)O + [H] | 79.8
C-O: CO[O] + [CH]=CCC(=O)O | 81.8
C-C: [CH]=COOC + [CH2]C(=O)O | 99.1
C-O: COOC=CC[C]=O + [OH] | 109.2
O-H: COOC=CCC([O])=O + [H] | 109.3
C-H: COOC=[C]CC(=O)O + [H] | 112.5

C#Cc1cncc(N)c1:

N-H: C#Cc1cncc([NH])c1 + [H] | 92.0
C-N: C#Cc1c[c]cnc1 + [NH2] | 104.5
C-H: C#Cc1cn[c]c(N)c1 + [H] | 106.7
C-H: C#Cc1[c]ncc(N)c1 + [H] | 109.3
C-H: C#Cc1[c]c(N)cnc1 + [H] | 113.9
C-H: [C]#Cc1cncc(N)c1 + [H] | 131.0
C-C: [C]#C + Nc1c[c]cnc1 | 139.5